Computed bonds broken and formed (gas phase, 298.15 K, bond dissociation enthalpies in kJ/mol, machine-learned potential, ±3 kJ/mol)

N#Cc1cccc(S(=O)(=O)NCN)c1 + chloromethane (CCl) -> CNS(=O)(=O)c1cccc(C#N)c1 + NCCl: ΔH -5.8 kJ/mol
  broken: N-C in N#Cc1cccc(S(=O)(=O)NCN)c1 357.7, C-Cl in chloromethane (CCl) 349.7
  formed: N-C in CNS(=O)(=O)c1cccc(C#N)c1 370.4, C-Cl in NCCl 342.8